# Effects of one substituent, computed (gas phase, 298.15 K, machine-learned potential, ±0.02 eV)

## Bond dissociation enthalpy

| substituent | molecule | product | bond dissociation enthalpy (eV) |
| --- | --- | --- | --- |
| bromo | O=C(NCBr)c1cccc([N+](=O)[O-])c1 | O=C(NCBr)c1[c]ccc([N+](=O)[O-])c1 + [H] | 4.860 |
| hydroxymethyl | O=C(NCCO)c1cccc([N+](=O)[O-])c1 | O=C(NCCO)c1[c]ccc([N+](=O)[O-])c1 + [H] | 4.865 |
| methylthio | CSCNC(=O)c1cccc([N+](=O)[O-])c1 | CSCNC(=O)c1[c]ccc([N+](=O)[O-])c1 + [H] | 4.865 |
| methylsulfonyl | CS(=O)(=O)CNC(=O)c1cccc([N+](=O)[O-])c1 | CS(=O)(=O)CNC(=O)c1[c]ccc([N+](=O)[O-])c1 + [H] | 4.866 |
| acetoxy | CC(=O)OCNC(=O)c1cccc([N+](=O)[O-])c1 | CC(=O)OCNC(=O)c1[c]ccc([N+](=O)[O-])c1 + [H] | 4.867 |
| formyl | O=CCNC(=O)c1cccc([N+](=O)[O-])c1 | O=CCNC(=O)c1[c]ccc([N+](=O)[O-])c1 + [H] | 4.867 |
| cyclopropyl | O=C(NCC1CC1)c1cccc([N+](=O)[O-])c1 | O=C(NCC1CC1)c1[c]ccc([N+](=O)[O-])c1 + [H] | 4.868 |
| ethynyl | C#CCNC(=O)c1cccc([N+](=O)[O-])c1 | C#CCNC(=O)c1[c]ccc([N+](=O)[O-])c1 + [H] | 4.872 |

| substituent | molecule | product | bond dissociation enthalpy (eV) |
| --- | --- | --- | --- |
| vinyl | C=CCNC(=O)CC1CC1 | [CH2]C=C + [NH]C(=O)CC1CC1 | 3.536 |
| ethynyl | C#CCNC(=O)CC1CC1 | C#C[CH2] + [NH]C(=O)CC1CC1 | 3.610 |
| phenyl | O=C(CC1CC1)NCc1ccccc1 | [NH]C(=O)CC1CC1 + [CH2]c1ccccc1 | 3.637 |
| methylthio | CSCNC(=O)CC1CC1 | [CH2]SC + [NH]C(=O)CC1CC1 | 3.883 |
| dimethylamino | CN(C)CNC(=O)CC1CC1 | [CH2]N(C)C + [NH]C(=O)CC1CC1 | 3.951 |
| carboxy | O=C(O)CNC(=O)CC1CC1 | [CH2]C(=O)O + [NH]C(=O)CC1CC1 | 4.027 |
| methoxycarbonyl | COC(=O)CNC(=O)CC1CC1 | [CH2]C(=O)OC + [NH]C(=O)CC1CC1 | 4.039 |
| trifluoromethyl | O=C(CC1CC1)NCC(F)(F)F | [NH]C(=O)CC1CC1 + [CH2]C(F)(F)F | 4.249 |

## Proton affinity

| substituent | molecule | product | proton affinity (eV) |
| --- | --- | --- | --- |
| cyanomethyl | COCOCCC#N | COC[OH+]CCC#N | 8.206 |
| mercapto | COCOCS | COC[OH+]CS | 8.276 |
| chloromethyl | COCOCCCl | COC[OH+]CCCl | 8.418 |
| ethyl | CCCOCOC | CCC[OH+]COC | 8.518 |
| 4-fluorophenyl | COCOCc1ccc(F)cc1 | COC[OH+]Cc1ccc(F)cc1 | 8.520 |
| tert-butyl | COCOCC(C)(C)C | COC[OH+]CC(C)(C)C | 8.575 |
| 2-furyl | COCOCc1ccco1 | COC[OH+]Cc1ccco1 | 8.589 |
| benzyl | COCOCCc1ccccc1 | COC[OH+]CCc1ccccc1 | 8.815 |